# Computed bond dissociation enthalpy by substituent (gas phase, 298.15 K, machine-learned potential, ±0.5 kcal/mol)

substituent: molecule | product | bond dissociation enthalpy (kcal/mol)
hydroxy: Nc1ccc(O)o1 | Nc1c[c]c(O)o1 + [H] | 118.1
isopropyl: CC(C)c1ccc(N)o1 | CC(C)c1[c]cc(N)o1 + [H] | 119.0
4-cyanophenyl: N#Cc1ccc(-c2ccc(N)o2)cc1 | N#Cc1ccc(-c2[c]cc(N)o2)cc1 + [H] | 119.4
H: Nc1ccco1 | Nc1c[c]co1 + [H] | 119.5
hydroxymethyl: Nc1ccc(CO)o1 | Nc1c[c]c(CO)o1 + [H] | 119.6
cyano: N#Cc1ccc(N)o1 | N#Cc1[c]cc(N)o1 + [H] | 120.5
carbamoyl: NC(=O)c1ccc(N)o1 | NC(=O)c1[c]cc(N)o1 + [H] | 120.9
nitro: Nc1ccc([N+](=O)[O-])o1 | Nc1c[c]c([N+](=O)[O-])o1 + [H] | 121.7